## Conformers, computed (gas phase, atoms numbered as in the SMILES, hydrogens last, machine-learned potential, ±0.1 kcal/mol)

### FC(F)(F)Oc1ccc(Oc2ccccc2)cc1

conformer	shape	ΔE (kcal/mol)
1	F1-C2-O5-C6 59°; C2-O5-C6-C7 88°; C8-C9-O10-C11 -154°; C9-O10-C11-C12 -136°	0.00
2	F1-C2-O5-C6 63°; C2-O5-C6-C7 96°; C8-C9-O10-C11 37°; C9-O10-C11-C12 42°	0.08
3	F1-C2-O5-C6 175°; C2-O5-C6-C7 -170°; C8-C9-O10-C11 -36°; C9-O10-C11-C12 -47°	0.91
4	F1-C2-O5-C6 171°; C2-O5-C6-C7 22°; C8-C9-O10-C11 47°; C9-O10-C11-C12 35°	0.93
5	F1-C2-O5-C6 -177°; C2-O5-C6-C7 -7°; C8-C9-O10-C11 -20°; C9-O10-C11-C12 116°	0.95

### CC(C)(C)[C@@H](NCN)C(=O)O

conformer	shape	ΔE (kcal/mol)
1	C1-C2-C5-N6 -54°; C2-C5-N6-C7 -162°; C5-N6-C7-N8 73°; N6-C7-N8-H25 -173°; C2-C5-C9-O10 -88°	0.00
2	C1-C2-C5-N6 178°; C2-C5-N6-C7 -142°; C5-N6-C7-N8 -67°; N6-C7-N8-H25 -53°; C2-C5-C9-O10 80°; hydrogen bond O11-H···N6 1.90 Å	0.39
3	C1-C2-C5-N6 61°; C2-C5-N6-C7 -155°; C5-N6-C7-N8 63°; N6-C7-N8-H25 -65°; C2-C5-C9-O10 81°; hydrogen bond O11-H···N6 1.93 Å	0.41
4	C1-C2-C5-N6 179°; C2-C5-N6-C7 -152°; C5-N6-C7-N8 -177°; N6-C7-N8-H25 55°; C2-C5-C9-O10 79°; hydrogen bond O11-H···N6 1.90 Å	0.69
5	C1-C2-C5-N6 -174°; C2-C5-N6-C7 -170°; C5-N6-C7-N8 177°; N6-C7-N8-H25 69°; C2-C5-C9-O10 97°	1.16

### CCNC(=O)CON=O

conformer	shape	ΔE (kcal/mol)
1	C1-C2-N3-C4 80°; C2-N3-C4-O5 3°; N3-C4-C6-O7 0°; C4-C6-O7-N8 -108°; C6-O7-N8-O9 177°	0.00
2	C1-C2-N3-C4 84°; C2-N3-C4-O5 1°; N3-C4-C6-O7 1°; C4-C6-O7-N8 110°; C6-O7-N8-O9 -178°	0.05
3	C1-C2-N3-C4 142°; C2-N3-C4-O5 -2°; N3-C4-C6-O7 -2°; C4-C6-O7-N8 109°; C6-O7-N8-O9 -177°	0.43
4	C1-C2-N3-C4 145°; C2-N3-C4-O5 1°; N3-C4-C6-O7 1°; C4-C6-O7-N8 -110°; C6-O7-N8-O9 177°	0.52